## Bonds broken and formed (computed, isolated molecules, 298.15 K, bond dissociation enthalpies in kJ/mol, from a machine-learned potential, ±2 kJ/mol)

CC(C)c1cccc(C(=O)CF)c1 + chloromethane, CCl → methane, C + CC(C)c1cc(C(=O)CF)ccc1Cl: ΔH -20.0 kJ/mol
  broken: H-C in CC(C)c1cccc(C(=O)CF)c1 469.1, C-Cl in chloromethane, CCl 349.7
  formed: H-C in methane, C 438.0, C-Cl in CC(C)c1cc(C(=O)CF)ccc1Cl 400.8

CCC(=O)c1cccc(C)c1 + water, O → Cc1cccc(C(=O)O)c1 + ethane, CC: ΔH -33.1 kJ/mol
  broken: C-C in CCC(=O)c1cccc(C)c1 351.2, O-H in water, O 496.4
  formed: C-O in Cc1cccc(C(=O)O)c1 457.9, C-H in ethane, CC 422.8